# Calculated tautomers (isolated molecules, 298.15 K, ±2 kJ/mol)

tautomer A: tautomer B | ΔH (A to B) (kJ/mol) | ΔG (A to B) (kJ/mol)
- COC(=O)c1ncc(C#N)[nH]1: COC(=O)c1nc(C#N)c[nH]1 | -5.0 | -4.8
- COC(O)=C1N=CC(C#N)=N1: COC(=O)c1nc(C#N)c[nH]1 | -91.7 | -94.1
- COC(=O)C1N=CC(C#N)=N1: COC(=O)c1nc(C#N)c[nH]1 | -109.6 | -108.5
- COC(=O)C1N=CC(C(C)(C)C)=N1: COC(=O)c1nc(C(C)(C)C)c[nH]1 | -86.6 | -85.5
- COC(O)=C1N=CC(C(C)(C)C)=N1: COC(=O)c1nc(C(C)(C)C)c[nH]1 | -99.0 | -100.9
- COC(=O)c1ncc(C(C)(C)C)[nH]1: COC(=O)c1nc(C(C)(C)C)c[nH]1 | -4.3 | -4.0
- C=C(O)c1c[nH]c(C(=O)OC)n1: COC(=O)c1nc(C(C)=O)c[nH]1 | -45.4 | -48.8
- C=C(O)c1cnc(C(=O)OC)[nH]1: COC(=O)c1nc(C(C)=O)c[nH]1 | -55.4 | -57.6
- C=C(O)C1C=NC(C(=O)OC)=N1: COC(=O)c1nc(C(C)=O)c[nH]1 | -167.5 | -168.6
- COC(=O)C1=NC(=C(C)O)C=N1: COC(=O)c1nc(C(C)=O)c[nH]1 | -78.4 | -80.2